Computed electron affinities of radicals (isolated molecules, 298.15 K, from a machine-learned potential, ±2 kJ/mol)

radical: anion; electron affinity (kJ/mol)
[S]C1CN(C2CC2)CCO1: [S-]C1CN(C2CC2)CCO1; 218
[C]#CCC(=C=O)CC(C)=O: [C-]#CCC(=C=O)CC(C)=O; 329
C#CCC(=C=O)[CH]C(C)=O: C#CCC(=C=O)[CH-]C(C)=O; 182
C#CCC(=C=O)CC([CH2])=O: C#CCC(=C=O)CC([CH2-])=O; 218
[CH2]S(=O)(=O)C1CC2NCCC2CN1: [CH2-]S(=O)(=O)C1CC2NCCC2CN1; 246
CS(=O)(=O)[C]1CC2NCCC2CN1: CS(=O)(=O)[C-]1CC2NCCC2CN1; 138
CS(=O)(=O)C1CC2[N]CCC2CN1: CS(=O)(=O)C1CC2[N-]CCC2CN1; 116
CN(C)c1ccc2c(c1)[N]C(CN)=N2: CN(C)c1ccc2nc(CN)[n-]c2c1; 262
O=Cc1cccc(C(=O)[CH]C(F)(F)F)c1: O=Cc1cccc(C(=O)[CH-]C(F)(F)F)c1; 310